Bonds broken and formed, calculated (isolated molecules, 298.15 K, bond dissociation enthalpies in kcal/mol, ±0.6 kcal/mol)

C=CC(NC(C)=O)SC=C[N+](=O)[O-] + hydrogen sulfide (S) -> CC(=O)NS + C=CCSC=C[N+](=O)[O-]: ΔH 13.4 kcal/mol
  broken: N-C in C=CC(NC(C)=O)SC=C[N+](=O)[O-] 79.4, S-H in hydrogen sulfide (S) 90.9
  formed: N-S in CC(=O)NS 72.6, C-H in C=CCSC=C[N+](=O)[O-] 84.3